## Bond lengths and angles, computed (gas phase, atoms numbered as in the SMILES, hydrogens last)

### O=C(Nc1ncn[nH]1)[C@H]1CCN[C@H]2c3c[nH]nc3O[C@@H]21

bond	length (Å)
O1=C2	1.221
C2-N3	1.362
N3-C4	1.383
C4:N5	1.316
N5:C6	1.363
C6:N7	1.318
N7:N8	1.358
C2-C9	1.521
C9-C10	1.540
C10-C11	1.526
C11-N12	1.469
N12-C13	1.446
C13-C14	1.494
C14:C15	1.373
C15:N16	1.361
N16:N17	1.363
N17:C18	1.309
C18-O19	1.365
O19-C20	1.453
N8:C4	1.339
C20-C9	1.507
C20-C13	1.540
C18:C14	1.402

angle	value (degrees)
O1-C2-N3	122.3
O1-C2-C9	121.6
N3-C2-C9	116.1
C2-N3-C4	123.6
N3-C4-N5	124.0
N3-C4-N8	124.9
N5-C4-N8	111.2
C4-N5-C6	101.7
N5-C6-N7	115.6
C6-N7-N8	102.0
N7-N8-C4	109.5
C2-C9-C10	109.7
C2-C9-C20	116.4
C10-C9-C20	105.4

### O=C(Nc1ncn[nH]1)[C@H]1CCN[C@@H]2c3c[nH]nc3O[C@@H]12

bond	length (Å)
O1=C2	1.221
C2-N3	1.362
N3-C4	1.382
C4:N5	1.316
N5:C6	1.363
C6:N7	1.318
N7:N8	1.358
C2-C9	1.523
C9-C10	1.540
C10-C11	1.529
C11-N12	1.472
N12-C13	1.450
C13-C14	1.494
C14:C15	1.373
C15:N16	1.360
N16:N17	1.362
N17:C18	1.310
C18-O19	1.366
O19-C20	1.453
N8:C4	1.339
C20-C9	1.512
C20-C13	1.541
C18:C14	1.402

angle	value (degrees)
O1-C2-N3	122.3
O1-C2-C9	122.3
N3-C2-C9	115.3
C2-N3-C4	123.9
N3-C4-N5	124.0
N3-C4-N8	124.8
N5-C4-N8	111.2
C4-N5-C6	101.7
N5-C6-N7	115.6
C6-N7-N8	102.0
N7-N8-C4	109.5
C2-C9-C10	111.2
C2-C9-C20	115.3
C10-C9-C20	104.6

### Nc1ccc([C@H]2CCC=C2[SiH3])cc1

bond	length (Å)
N1-C2	1.398
C2:C3	1.397
C3:C4	1.386
C4:C5	1.396
C5-C6	1.507
C6-C7	1.544
C7-C8	1.535
C8-C9	1.506
C9=C10	1.342
C10-Si11	1.853
C5:C12	1.392
C12:C13	1.390
C13:C2	1.394
C10-C6	1.525

angle	value (degrees)
N1-C2-C3	120.5
N1-C2-C13	120.9
C3-C2-C13	118.6
C2-C3-C4	120.5
C3-C4-C5	121.4
C4-C5-C6	120.9
C4-C5-C12	117.7
C6-C5-C12	121.5
C5-C6-C7	114.5
C5-C6-C10	114.4
C7-C6-C10	102.7
C6-C7-C8	105.3
C7-C8-C9	102.4
C8-C9-C10	112.7

### FC(F)c1ncnc2cc(Sc3nnco3)ccc12

bond	length (Å)
F1-C2	1.357
C2-F3	1.358
C2-C4	1.507
C4:N5	1.311
N5:C6	1.360
C6:N7	1.308
N7:C8	1.362
C8:C9	1.415
C9:C10	1.370
C10-S11	1.771
S11-C12	1.738
C12:N13	1.290
N13:N14	1.408
N14:C15	1.282
C15:O16	1.359
C10:C17	1.418
C17:C18	1.367
C18:C19	1.418
C19:C4	1.418
C19:C8	1.411
O16:C12	1.356

angle	value (degrees)
F1-C2-F3	106.9
F1-C2-C4	110.4
F3-C2-C4	110.2
C2-C4-N5	114.7
C2-C4-C19	122.3
N5-C4-C19	122.9
C4-N5-C6	116.5
N5-C6-N7	127.1
C6-N7-C8	116.4
N7-C8-C9	118.5
N7-C8-C19	121.9
C9-C8-C19	119.6
C8-C9-C10	119.3
C9-C10-S11	117.6